Enthalpies of isomers (calculated, isolated molecules, 298.15 K)

C8H10N2O2S (±2 kJ/mol):

| isomer | enthalpy above the lowest of these (kJ/mol) |
| --- | --- |
| CSc1c(CN)cccc1[N+](=O)[O-] | 0 |
| CN(/C=C/[N+](=O)[O-])Cc1cccs1 | 59 |

C6H14NP (±1.5 kJ/mol):

| isomer | enthalpy above the lowest of these (kJ/mol) |
| --- | --- |
| CN(C)/C=C/P(C)C | 47 |
| CP(C)[C@@H]1C[C@H]1CN | 52 |
| CCCC(=N)P(C)C | 0 |
| C/C(=C\P(C)C)CN | 20 |
| CP(C)C/C=C/CN | 30 |
| C/C(=C/CN)P(C)C | 32 |

C7H13NO3 (±0.9 kJ/mol):

| isomer | enthalpy above the lowest of these (kJ/mol) |
| --- | --- |
| CC/N=C(/COC(C)=O)OC | 15 |
| CC/N=C(\COC(C)=O)OC | 0 |

C6H12N2O2 (±0.8 kJ/mol):

| isomer | enthalpy above the lowest of these (kJ/mol) |
| --- | --- |
| CC(=O)N[C@@H]1C[C@@H](N)CO1 | 10 |
| CC(=O)N[C@@H]1C[C@H](N)CO1 | 0 |

C12H11NO (±1 kJ/mol):

| isomer | enthalpy above the lowest of these (kJ/mol) |
| --- | --- |
| C(=N/Cc1ccco1)/c1ccccc1 | 22 |
| C(=N\Cc1ccco1)/c1ccccc1 | 0 |

C5H8N2O2 (±0.8 kJ/mol):

| isomer | enthalpy above the lowest of these (kJ/mol) |
| --- | --- |
| NC(=O)/C=C/CC(N)=O | 11 |
| NC(=O)/C=C\CC(N)=O | 0 |

C3H5N3O2S (±0.8 kJ/mol):

| isomer | enthalpy above the lowest of these (kJ/mol) |
| --- | --- |
| CS(=O)(=O)/C=C/N=[N+]=[N-] | 0 |
| CS(=O)(=O)/C=C\N=[N+]=[N-] | 15 |

C14H13FN2O2 (±1.2 kJ/mol):

| isomer | enthalpy above the lowest of these (kJ/mol) |
| --- | --- |
| C#Cc1c(/C=C/C(C)=O)cc(F)c(NC)c1C(N)=O | 0 |
| C#Cc1c(/C=C\C(C)=O)cc(F)c(NC)c1C(N)=O | 22 |